Calculated conformers of C=C(C(C)=O)[C@]1([C@H](F)COCN)CCO[C@H](N)O1 (gas phase, atoms numbered as in the SMILES, hydrogens last, ±0.004 eV)

| conformer | shape | energy above the lowest (eV) |
| --- | --- | --- |
| 1 | C1-C2-C3-C4 -1°; C1-C2-C6-C7 -117°; C2-C6-C7-F8 -167°; C6-C7-C9-O10 -166°; C7-C9-O10-C11 -175°; C2 on C6 equatorial; C7 on C6 axial; N17 on C16 equatorial | 0.000 |
| 2 | C1-C2-C3-C4 1°; C1-C2-C6-C7 -123°; C2-C6-C7-F8 -177°; C6-C7-C9-O10 -168°; C7-C9-O10-C11 84° | 0.075 |
| 3 | C1-C2-C3-C4 8°; C1-C2-C6-C7 -125°; C2-C6-C7-F8 180°; C6-C7-C9-O10 -173°; C7-C9-O10-C11 -179° | 0.091 |
| 4 | C1-C2-C3-C4 112°; C1-C2-C6-C7 68°; C2-C6-C7-F8 -170°; C6-C7-C9-O10 -165°; C7-C9-O10-C11 177°; C2 on C6 equatorial; C7 on C6 axial; N17 on C16 equatorial | 0.093 |
| 5 | C1-C2-C3-C4 -80°; C1-C2-C6-C7 31°; C2-C6-C7-F8 -166°; C6-C7-C9-O10 -169°; C7-C9-O10-C11 85°; C2 on C6 equatorial; C7 on C6 axial; N17 on C16 equatorial | 0.154 |